**Isomers, computed (isolated molecules, 298.15 K)**

C7H10O4 (±0.2 kcal/mol):

isomer,enthalpy above the lowest of these (kcal/mol)
COC(=O)[C@H]1C[C@H](C=O)CO1,0.4
COC(=O)[C@H]1C[C@@H](C=O)CO1,0.0

C11H17F2N3S (±0.7 kcal/mol):

isomer,enthalpy above the lowest of these (kcal/mol)
CC(C)(C)[C@]1(SCn2nncc2F)CC[C@H]1F,42.0
FC(F)N1CCCC[C@H](CNc2ccns2)C1,0.0

C15H22N2O4S (±0.3 kcal/mol):

isomer,enthalpy above the lowest of these (kcal/mol)
CC(=O)[C@H]1CCN[C@H]([C@@H](C)NS(=O)(=O)c2ccccc2)[C@@H]1O,3.3
CC(=O)[C@H]1CCN[C@H]([C@H](C)NS(=O)(=O)c2ccccc2)[C@@H]1O,1.9
CC(=O)[C@H]1CCN[C@@H]([C@H](C)NS(=O)(=O)c2ccccc2)[C@H]1O,0.5
CC(=O)[C@H]1CCN[C@@H]([C@@H](C)NS(=O)(=O)c2ccccc2)[C@H]1O,0.0

C13H25FN2O3S2 (±0.3 kcal/mol):

isomer,enthalpy above the lowest of these (kcal/mol)
CS[C@H]1C[C@@H]([C@H](O)[C@H]2CCCNC[C@H]2S(N)(=O)=O)[C@H](F)C1,0.9
CS[C@H]1C[C@H]([C@H](O)[C@@H]2CCCNC[C@H]2S(N)(=O)=O)[C@H](F)C1,0.9
CS[C@H]1C[C@H]([C@H](O)[C@H]2CCCNC[C@@H]2S(N)(=O)=O)[C@H](F)C1,0.5
CS[C@H]1C[C@H]([C@H](O)[C@@H]2CCCNC[C@@H]2S(N)(=O)=O)[C@H](F)C1,0.0

C14H22ClNO4S (±0.3 kcal/mol):

isomer,enthalpy above the lowest of these (kcal/mol)
COC(=O)[C@H](C)O[C@H]1C[C@@]2(C)NCO[C@@H]3CC[C@@H](Cl)S[C@@]312,44.7
COC(=O)[C@H](C)O[C@H]1C[C@]2(C)NCO[C@@H]3CC[C@@H](Cl)S[C@@]312,2.1
COC(=O)[C@H](C)O[C@H]1C[C@@]2(C)NCO[C@H]3CC[C@H](Cl)S[C@]312,0.5
COC(=O)[C@H](C)O[C@H]1C[C@@]2(C)NCO[C@H]3CC[C@@H](Cl)S[C@]312,0.0

C10H16O2 (±0.2 kcal/mol):

isomer,enthalpy above the lowest of these (kcal/mol)
CC[C@H]1CCC=C[C@@H]1OC(C)=O,0.3
CC[C@H]1CCC=C[C@H]1OC(C)=O,0.0

C17H23N5OS (±0.3 kcal/mol):

isomer,enthalpy above the lowest of these (kcal/mol)
CS[C@H]1C[C@@H](OCc2cncc3nncnc23)CC[C@H]2NCC[C@H]21,4.6
CS[C@H]1C[C@H](OCc2cncc3nncnc23)CC[C@@H]2NCC[C@H]21,4.1
CS[C@H]1C[C@H](OCc2cncc3nncnc23)CC[C@@H]2NCC[C@@H]21,1.9
CS[C@H]1C[C@H](OCc2cncc3nncnc23)CC[C@H]2NCC[C@H]21,0.0

C7H11NO4 (±0.2 kcal/mol):

isomer,enthalpy above the lowest of these (kcal/mol)
CC(=O)N[C@H]1C[C@H](CO)C(=O)O1,0.4
CC(=O)N[C@H]1C[C@@H](CO)C(=O)O1,0.0